Calculated enthalpies of homolysis of N#Cc1cccc(N)n1 (isolated molecules, 298.15 K, ±0.5 kcal/mol):

bond  radicals formed                          enthalpy of homolysis (kcal/mol)
C-C   [C]#N + Nc1ccc[c]n1                      127.1
C-N   N#Cc1ccc[c]n1 + amino radical ([NH2])    106.9
C-H   N#Cc1[c]ccc(N)n1 + hydrogen atom ([H])   115.9
C-H   N#Cc1c[c]cc(N)n1 + hydrogen atom ([H])   112.9
C-H   N#Cc1cc[c]c(N)n1 + hydrogen atom ([H])   113.5
N-H   N#Cc1cccc([NH])n1 + hydrogen atom ([H])  97.4